Electron affinities of radicals, calculated (gas phase, 298.15 K, machine-learned potential, ±1.9 kJ/mol):

radical: anion; electron affinity (kJ/mol)
CCCOC(=O)[CH]O: CCCOC(=O)[CH-]O; 116.1
C[CH]C(=O)OCC: C[CH-]C(=O)OCC; 141.5
CCOC(=O)[CH]C1CC1: CCOC(=O)[CH-]C1CC1; 141.8
CCCOC(=O)[CH]S: CCCOC(=O)[CH-]S; 161.8
CCOC(=O)[CH]CO: CCOC(=O)[CH-]CO; 188.5
CCOC(=O)CC[O]: CCOC(=O)CC[O-]; 204.2
CCCOC(=O)C[O]: CCCOC(=O)C[O-]; 228.9
CCCOC(=O)C[S]: CCCOC(=O)C[S-]; 236.8
CCOC(=O)[CH]C(N)=O: CCOC(=O)[CH-]C(N)=O; 258.0
CCOC(=O)[CH]C#N: CCOC(=O)[CH-]C#N; 269.9
CCOC(=O)[CH]C=O: CCOC(=O)[CH-]C=O; 274.7
CCOC(=O)CC([NH])=O: CCOC(=O)CC([NH-])=O; 301.2